## Conformers (calculated, gas phase, atoms numbered as in the SMILES, hydrogens last, ±0.4 kJ/mol)

### C=C[C@@H]1COCCC[C@@H]1[C@@H](O)n1ncnn1

| conformer | shape | relative energy (kJ/mol) |
| --- | --- | --- |
| 1 | C1-C2-C3-C4 -118°; C8-C9-C10-O11 51°; C9-C10-O11-H31 59°; C9-C10-N12-N13 116° | 0.00 |
| 2 | C1-C2-C3-C4 -119°; C8-C9-C10-O11 48°; C9-C10-O11-H31 -172°; C9-C10-N12-N13 -57° | 0.67 |
| 3 | C1-C2-C3-C4 -2°; C8-C9-C10-O11 51°; C9-C10-O11-H31 -172°; C9-C10-N12-N13 123° | 2.64 |
| 4 | C1-C2-C3-C4 27°; C8-C9-C10-O11 60°; C9-C10-O11-H31 -170°; C9-C10-N12-N13 -45° | 6.82 |
| 5 | C1-C2-C3-C4 15°; C8-C9-C10-O11 61°; C9-C10-O11-H31 -170°; C9-C10-N12-N13 -46° | 7.09 |

### C=C[C@@H]1COCCC[C@@H]1[C@H](O)n1ncnn1

| conformer | shape | relative energy (kJ/mol) |
| --- | --- | --- |
| 1 | C1-C2-C3-C4 -110°; C8-C9-C10-O11 176°; C9-C10-O11-H31 171°; C9-C10-N12-N13 52° | 0.00 |
| 2 | C1-C2-C3-C4 -127°; C8-C9-C10-O11 177°; C9-C10-O11-H31 -60°; C9-C10-N12-N13 -117° | 2.66 |
| 3 | C1-C2-C3-C4 -133°; C8-C9-C10-O11 -177°; C9-C10-O11-H31 173°; C9-C10-N12-N13 -158° | 3.87 |
| 4 | C1-C2-C3-C4 17°; C8-C9-C10-O11 -176°; C9-C10-O11-H31 174°; C9-C10-N12-N13 40° | 5.60 |
| 5 | C1-C2-C3-C4 24°; C8-C9-C10-O11 180°; C9-C10-O11-H31 175°; C9-C10-N12-N13 41° | 6.72 |